Conformers of CSCNC(=O)[C@@H](N)[N+](=O)[O-], calculated (gas phase, atoms numbered as in the SMILES, hydrogens last, ±0.1 kcal/mol)

conformer  shape                                                                                                                     ΔE (kcal/mol)
1          C1-S2-C3-N4 -66°; S2-C3-N4-C5 101°; C3-N4-C5-O6 7°; N4-C5-C7-N8 24°; C5-C7-N8-H19 -167°                                   0.00
2          C1-S2-C3-N4 67°; S2-C3-N4-C5 -106°; C3-N4-C5-O6 -4°; N4-C5-C7-N8 24°; C5-C7-N8-H19 -168°                                  0.56
3          C1-S2-C3-N4 -67°; S2-C3-N4-C5 105°; C3-N4-C5-O6 3°; N4-C5-C7-N8 -167°; C5-C7-N8-H19 56°; hydrogen bond N4-H···O11 2.17 Å  2.87
4          C1-S2-C3-N4 -178°; S2-C3-N4-C5 -103°; C3-N4-C5-O6 -5°; N4-C5-C7-N8 24°; C5-C7-N8-H19 -168°                                3.22